**Heats of reaction, calculated (gas phase, 298.15 K, ±3 kJ/mol)**

reaction: type, reaction enthalpy (kJ/mol), Gibbs energy of reaction (kJ/mol)
N=C(CC(F)F)C(F)F + C → CCC(F)F + N=CC(F)F: exchange of groups with methane, 29, 20
N=C(CC(F)F)C(F)F + ClCl → N=C(CC(F)F)C(F)(F)Cl + Cl: chlorination of a saturated carbon, -114, -109
N#CC1CCCCSC1 + C → C#N + CC1CCCCSC1: exchange of groups with methane, 38, 37
N#CC1CCCCSC1 + ClCl → N#CC1CCCC(Cl)SC1 + Cl: chlorination of a saturated carbon, -121, -118
CC(=O)c1ccc(C)o1 + ClCl → CC(=O)c1ccc(CCl)o1 + Cl: chlorination of a saturated carbon, -105, -102